## Calculated reaction thermochemistry (gas phase, 298.15 K, ±0.019 to 0.04 eV)

reaction: type; heat of reaction (eV); ΔG (eV)
O=C(NCS)OCF + chlorine (ClCl) -> O=C(NC(S)Cl)OCF + hydrogen chloride (Cl): chlorination of a saturated carbon; -1.147; -1.123
O=C(NCS)OCF + water (O) -> NCS + O=C(O)OCF: hydrolysis of the C(=O)-N bond; 0.371; 0.317
C#Cc1ccc(C(C)C)[nH]1 + hydrogen ([H][H]) -> C=Cc1ccc(C(C)C)[nH]1: hydrogenation of the C#C bond to C=C; -1.812; -1.429
C#Cc1ccc(C(C)C)[nH]1 + chlorine (ClCl) -> C#Cc1[nH]c(C(C)C)cc1Cl + hydrogen chloride (Cl): chlorination of the aromatic ring; -1.182; -1.161
CC=NCBr + chlorine (ClCl) -> ClCC=NCBr + hydrogen chloride (Cl): chlorination of a saturated carbon; -1.102; -1.080
CC=NCBr + hydrogen chloride (Cl) -> CC=NCCl + hydrogen bromide (Br): exchange of bromine for chlorine; 0.091; 0.090
O=[N+]([O-])C=COc1ccccc1 + hydrogen bromide (Br) -> O=[N+]([O-])CC(Br)Oc1ccccc1: addition of hydrogen bromide to the C=C bond; -0.723; -0.253
O=[N+]([O-])C=COc1ccccc1 + nitric acid (O[N+](=O)[O-]) -> O=[N+]([O-])C=COc1ccc([N+](=O)[O-])cc1 + water (O): nitration of the aromatic ring with nitric acid; -1.257; -1.194
O=[N+]([O-])c1ccc(C2CN2)cc1 + nitric acid (O[N+](=O)[O-]) -> O=[N+]([O-])c1ccc(C2CN2)c([N+](=O)[O-])c1 + water (O): nitration of the aromatic ring with nitric acid; -1.088; -1.019
O=[N+]([O-])c1ccc(C2CN2)cc1 + 3 hydrogen ([H][H]) -> Nc1ccc(C2CN2)cc1 + 2 water (O): reduction of the nitro group with hydrogen; -4.694; -4.555
CSC1CCCC(Cc2ccccc2)O1 + nitric acid (O[N+](=O)[O-]) -> CSC1CCCC(Cc2cccc([N+](=O)[O-])c2)O1 + water (O): nitration of the aromatic ring with nitric acid; -1.352; -1.272
CSC1CCCC(Cc2ccccc2)O1 + chlorine (ClCl) -> CSC1CCCC(Cc2cccc(Cl)c2)O1 + hydrogen chloride (Cl): chlorination of the aromatic ring; -1.291; -1.255
OCCC=CCl -> C=CC=CCl + water (O): loss of water; 0.226; -0.241
OCCC=CCl + methane (C) -> CC=CCl + ethanol (CCO): exchange of groups with methane; 0.110; 0.012
CC(=O)NN1CCC(C(C)(C)C)CC1 + chlorine (ClCl) -> CC(=O)NN1CCC(C(C)(C)CCl)CC1 + hydrogen chloride (Cl): chlorination of a saturated carbon; -1.175; -1.146
CC(=O)NN1CCC(C(C)(C)C)CC1 + methane (C) -> CC(=O)NN1CCC(C)CC1 + isobutane (CC(C)C): exchange of groups with methane; 0.093; -0.007
CN=C(CF)CC1CO1 + chlorine (ClCl) -> CN=C(CF)C(Cl)C1CO1 + hydrogen chloride (Cl): chlorination of a saturated carbon; -1.143; -1.113
CN=C(CF)CC1CO1 + water (O) -> CN=C(CF)CC(O)CO: opening of the epoxide with water; -1.067; -0.581
NC(O)CC(=O)O + methane (C) -> acetic acid (CC(=O)O) + CC(N)O: exchange of groups with methane; 0.185; 0.058
NC(O)CC(=O)O + methylamine (CN) -> CNC(=O)CC(N)O + water (O): condensation of the acid with methylamine; -0.326; -0.301